Proton affinities of N#Cc1ccc(CC(S)CN)cc1 (calculated, isolated molecules, 298.15 K, ±0.6 kcal/mol)

ion formed,atom,proton affinity (kcal/mol)
N#Cc1ccc(CC(S)C[NH3+])cc1,N,219.9
[NH+]#Cc1ccc(CC(S)CN)cc1,N,198.5